Conformers (computed, isolated molecules, atoms numbered as in the SMILES, hydrogens last, from a machine-learned potential, ±0.4 kJ/mol)

Nc1ccc(CC[C@H](Br)C2CC2)cc1

conformer	shape	ΔE (kJ/mol)
1	H15-N1-C2-C3 27°; C4-C5-C6-C7 101°; C5-C6-C7-C8 -58°; C6-C7-C8-Br9 -65°; C7-C8-C10-C11 -157°	0.0
2	H15-N1-C2-C3 -26°; C4-C5-C6-C7 106°; C5-C6-C7-C8 -57°; C6-C7-C8-Br9 -65°; C7-C8-C10-C11 -159°	0.5
3	H15-N1-C2-C3 -157°; C4-C5-C6-C7 -128°; C5-C6-C7-C8 63°; C6-C7-C8-Br9 -172°; C7-C8-C10-C11 -167°	5.9
4	H15-N1-C2-C3 -156°; C4-C5-C6-C7 -77°; C5-C6-C7-C8 -58°; C6-C7-C8-Br9 -64°; C7-C8-C10-C11 80°	7.1

OC[C@H](NCS)c1cnon1

conformer	shape	ΔE (kJ/mol)
1	H12-O1-C2-C3 75°; O1-C2-C3-N4 57°; C2-C3-N4-C5 76°; C3-N4-C5-S6 73°; N4-C5-S6-H19 62°; hydrogen bond O1-H···N11 2.27 Å	0.0
2	H12-O1-C2-C3 67°; O1-C2-C3-N4 57°; C2-C3-N4-C5 -170°; C3-N4-C5-S6 -64°; N4-C5-S6-H19 -57°; hydrogen bond O1-H···N11 2.16 Å	1.0
3	H12-O1-C2-C3 -176°; O1-C2-C3-N4 56°; C2-C3-N4-C5 110°; C3-N4-C5-S6 -63°; N4-C5-S6-H19 82°	9.6
4	H12-O1-C2-C3 -177°; O1-C2-C3-N4 -176°; C2-C3-N4-C5 166°; C3-N4-C5-S6 177°; N4-C5-S6-H19 61°	9.8

N[C@H](C(=O)OCC=O)C(F)(F)F

conformer	shape	ΔE (kJ/mol)
1	H13-N1-C2-C3 -74°; N1-C2-C3-O4 -29°; C2-C3-O5-C6 -175°; C3-O5-C6-C7 75°; O5-C6-C7-O8 0°	0.0
2	H13-N1-C2-C3 48°; N1-C2-C3-O4 -29°; C2-C3-O5-C6 174°; C3-O5-C6-C7 -74°; O5-C6-C7-O8 2°	0.3
3	H13-N1-C2-C3 51°; N1-C2-C3-O4 -35°; C2-C3-O5-C6 178°; C3-O5-C6-C7 -71°; O5-C6-C7-O8 179°	0.9
4	H13-N1-C2-C3 52°; N1-C2-C3-O4 117°; C2-C3-O5-C6 170°; C3-O5-C6-C7 -75°; O5-C6-C7-O8 0°	2.5
5	H13-N1-C2-C3 51°; N1-C2-C3-O4 -36°; C2-C3-O5-C6 178°; C3-O5-C6-C7 177°; O5-C6-C7-O8 -1°	7.0

CC(=O)[C@H]1CCCN(CO/C=C/[C@H]2NCOC[C@H]2NO)[C@H]1Cl

conformer	shape	ΔE (kJ/mol)
1	C1-C2-C4-C5 -173°; C7-N8-C9-O10 79°; N8-C9-O10-C11 -72°; C9-O10-C11-C12 152°; C11-C12-C13-N14 3°; hydrogen bond N14-H···O20 2.22 Å	0.0
2	C1-C2-C4-C5 -8°; C7-N8-C9-O10 60°; N8-C9-O10-C11 -179°; C9-O10-C11-C12 1°; C11-C12-C13-N14 127°; C2 on C4 equatorial; C9 on N8 equatorial; Cl22 on C21 axial; C12 on C13 axial; N19 on C18 equatorial	4.4
3	C1-C2-C4-C5 -7°; C7-N8-C9-O10 -66°; N8-C9-O10-C11 -89°; C9-O10-C11-C12 147°; C11-C12-C13-N14 11°; C2 on C4 equatorial; C9 on N8 axial; Cl22 on C21 axial; C12 on C13 axial; N19 on C18 equatorial	12.9